Reaction enthalpies from bond strengths, computed (gas phase, 298.15 K, bond dissociation enthalpies in kJ/mol, ±2 kJ/mol):

CN(C)CC(N)C#N + hydrogen bromide, Br → N#CC(N)CBr + dimethylamine, CNC; broken C-N in CN(C)CC(N)C#N 339.3, Br-H in hydrogen bromide, Br 364.7; formed C-Br in N#CC(N)CBr 296.7, N-H in dimethylamine, CNC 392.6; ΔH 704.0 - 689.3 = 14.7 kJ/mol

Cc1cccc(OCC(C)C)c1 + hydrogen sulfide, S → Cc1cccc(OCS)c1 + propane, CCC; broken C-C in Cc1cccc(OCC(C)C)c1 363.8, S-H in hydrogen sulfide, S 380.5; formed C-S in Cc1cccc(OCS)c1 301.5, C-H in propane, CCC 411.8; ΔH 744.3 - 713.3 = 31.0 kJ/mol

CC(C)c1ccccc1N + hydrogen, [H][H] → aniline, Nc1ccccc1 + propane, CCC; broken C-C in CC(C)c1ccccc1N 419.6, H-H in hydrogen, [H][H] 435.4; formed C-H in aniline, Nc1ccccc1 473.4, C-H in propane, CCC 411.8; ΔH 855.0 - 885.2 = -30.2 kJ/mol